## Calculated isomers (isolated molecules, 298.15 K)

### C17H24S (±0.3 kcal/mol)

| isomer | ΔH relative to the lowest isomer listed (kcal/mol) |
| --- | --- |
| c1ccc(CCC[C@H]2CCCCS[C@@H]3C[C@@H]23)cc1 | 6.5 |
| c1ccc(CCC[C@H]2CCCCS[C@H]3C[C@@H]23)cc1 | 4.9 |
| c1ccc(CCC[C@H]2CCCCS[C@H]3C[C@H]23)cc1 | 4.2 |
| c1ccc(CCC[C@H]2CCCCS[C@@H]3C[C@H]23)cc1 | 0.0 |

### C6H10N2OS (±0.5 kcal/mol)

| isomer | ΔH relative to the lowest isomer listed (kcal/mol) |
| --- | --- |
| C/N=C(\CCC#N)[S@](C)=O | 13.0 |
| C#CCNC(=O)[C@H](N)SC | 11.7 |
| C#CC[C@H](N)C(=O)NCS | 6.2 |
| C[S@](=O)c1ccc(CN)[nH]1 | 0.0 |

### C7H5FN4O2 (±0.6 kcal/mol)

| isomer | ΔH relative to the lowest isomer listed (kcal/mol) |
| --- | --- |
| COC(=O)c1cc2nn[nH]c2c(F)n1 | 1.5 |
| CC(=O)Nc1nc(F)nc2cnoc12 | 0.0 |